A distorted molecule: computed positions (Å) and forces (eV/Å, ±0.009); atoms in the order of the SMILES, hydrogens last

O=C1OC[C@H]([C@@H]2CO2)[C@H]1c1ccccc1

Energy above the relaxed shape: 0.57 eV

atom x y z Fx Fy Fz
O1 -0.44 3.16 -0.18 0.50 1.42 0.15
C2 -0.98 2.11 -0.19 -0.62 -0.81 -0.79
O3 -2.22 1.93 -0.76 0.63 -0.33 0.48
C4 -2.58 0.54 -0.65 -1.69 0.49 -0.44
C5 -1.32 -0.23 -0.52 0.91 2.07 1.89
C6 -1.41 -1.48 0.19 -0.47 -4.38 0.41
C7 -2.70 -2.28 0.30 0.57 1.64 -0.60
O8 -2.14 -1.57 1.39 -0.49 0.64 0.53
C9 -0.45 0.80 0.29 -0.12 -1.32 0.93
C10 1.06 0.56 0.23 -2.22 1.11 -1.29
C11 1.71 -0.07 1.24 0.45 -0.43 1.07
C12 3.06 -0.29 1.15 2.19 -0.60 0.55
C13 3.80 0.12 0.02 -0.82 -0.08 0.08
C14 3.13 0.75 -1.01 -1.68 0.06 0.04
C15 1.73 0.96 -0.91 1.14 0.65 -1.38
H16 -3.16 0.29 -1.55 0.17 0.08 0.26
H17 -3.23 0.42 0.23 0.28 0.01 -0.22
H18 -0.84 -0.37 -1.43 0.73 -0.34 -1.85
H19 -0.51 -2.15 0.24 -0.68 1.10 -0.29
H20 -2.68 -3.34 0.41 0.08 -0.62 -0.06
H21 -3.62 -1.85 -0.15 0.66 -0.28 0.49
H22 -0.78 0.68 1.36 0.22 0.21 -0.62
H23 1.16 -0.36 2.12 -0.04 -0.16 0.27
H24 3.66 -0.78 1.96 -0.92 0.43 -0.65
H25 4.85 -0.07 -0.09 0.34 -0.10 0.28
H26 3.61 1.05 -1.92 0.37 0.13 -0.22
H27 1.21 1.49 -1.75 0.49 -0.61 1.00

Bond to hydrogen, length, relaxed length, force on H away from its neighbour:
C4–H16 1.10 1.08 -0.32
C4–H17 1.10 1.09 -0.34
C5–H18 1.04 1.09 2.00
C6–H19 1.12 1.08 -1.21
C7–H20 1.07 1.08 0.61
C7–H21 1.11 1.09 -0.85
C9–H22 1.13 1.10 -0.68
C11–H23 1.08 1.09 0.28
C12–H24 1.12 1.08 -1.15
C13–H25 1.07 1.09 0.32
C14–H26 1.07 1.08 0.39
C15–H27 1.12 1.08 -1.26